## Computed reaction enthalpies from bond strengths (gas phase, 298.15 K, bond dissociation enthalpies in kcal/mol, ±0.5 kcal/mol)

CC(=O)N1CCC(O)CC1=O + methane, C → CC(=O)N1CCC(C)CC1=O + water, O
Broken: C-O in CC(=O)N1CCC(O)CC1=O 93.9, C-H in methane, C 104.7
Formed: C-C in CC(=O)N1CCC(C)CC1=O 87.9, O-H in water, O 118.6
ΔH = 198.6 - 206.5 = -7.9 kcal/mol

CC(=O)N1CCC(S(C)(=O)=O)CC1=O + chloromethane, CCl → methane, C + CC(=O)N1C(=O)CC(S(C)(=O)=O)CC1Cl
Broken: H-C in CC(=O)N1CCC(S(C)(=O)=O)CC1=O 94.4, C-Cl in chloromethane, CCl 83.6
Formed: H-C in methane, C 104.7, C-Cl in CC(=O)N1C(=O)CC(S(C)(=O)=O)CC1Cl 79.7
ΔH = 178.0 - 184.4 = -6.4 kcal/mol

CC(=O)N1CCCCC1=O + hydrogen peroxide, OO → CC(=O)N1CCC(O)CC1=O + water, O
Broken: C-H in CC(=O)N1CCCCC1=O 97.4, O-O in hydrogen peroxide, OO 50.1
Formed: C-O in CC(=O)N1CCC(O)CC1=O 93.9, H-O in water, O 118.6
ΔH = 147.5 - 212.5 = -65.0 kcal/mol